Conformers of ONc1cc(B(O)O)c(Cl)nn1 (calculated, isolated molecules, atoms numbered as in the SMILES, hydrogens last, ±0.1 kcal/mol)

conformer	shape	ΔE (kcal/mol)
1	H13-O1-N2-C3 -125°; O1-N2-C3-C4 36°; C4-C5-B6-O7 3°; C5-B6-O7-H16 -180°; C5-B6-O8-H17 -1°	0.00
2	H13-O1-N2-C3 8°; O1-N2-C3-C4 170°; C4-C5-B6-O7 178°; C5-B6-O7-H16 0°; C5-B6-O8-H17 180°; hydrogen bond O1-H···N12 1.91 Å	1.36
3	H13-O1-N2-C3 126°; O1-N2-C3-C4 -38°; C4-C5-B6-O7 6°; C5-B6-O7-H16 -179°; C5-B6-O8-H17 179°	6.69
4	H13-O1-N2-C3 6°; O1-N2-C3-C4 170°; C4-C5-B6-O7 170°; C5-B6-O7-H16 -179°; C5-B6-O8-H17 179°; hydrogen bond O1-H···N12 1.90 Å	7.85